# Heats of reaction (computed, isolated molecules, 298.15 K, from a machine-learned potential, ±0.7 kcal/mol)

reaction,type,ΔH (kcal/mol)
C=C(C)CC=C=O + BrBr ⇌ CC(Br)(CBr)CC=C=O,addition of bromine to the C=C bond,-30.9
N=CC=Cc1ccc(F)cc1 + Br ⇌ N=CC(Br)Cc1ccc(F)cc1,addition of hydrogen bromide to the C=C bond,-11.1
CSC1CCC(=O)C(S(C)(=O)=O)C1 + ClCl ⇌ CSC1CC(S(C)(=O)=O)C(=O)CC1Cl + Cl,chlorination of a saturated carbon,-28.1